Geometry of CS[C@@]1(C(F)(F)F)CN[C@H]2CCCO[C@]2([Si](C)(C)C)C1, C13H24F3NOSSi, computed (isolated molecules, Å, at the energy minimum)

Rotational constants (GHz): 0.450, 0.235, 0.206

44
CS[C@@]1(C(F)(F)F)CN[C@H]2CCCO[C@]2([Si](C)(C)C)C1 C13H24F3NOSSi
C 2.192 -0.526 0.944
C -0.703 -0.119 0.535
C -2.522 0.961 1.755
F 1.224 -4.037 0.411
C 3.255 -1.146 -1.816
H -2.103 2.911 2.516
H -3.269 0.651 2.484
S 1.590 -1.754 -1.513
H -2.217 -0.809 -3.136
C 1.891 -2.988 0.887
H 3.403 -1.265 -2.888
H -2.560 -1.598 -1.600
C -0.325 2.164 1.508
H 3.340 -0.091 -1.565
H -0.203 1.518 -3.235
H -0.998 -1.841 -2.392
Si -1.184 0.421 -1.283
H 3.218 -0.528 0.582
C -1.566 1.972 2.376
F 1.761 -3.023 2.224
H -2.814 1.768 -2.451
H -0.575 2.628 0.551
H -3.045 1.429 0.924
C 0.136 1.373 -2.205
H 4.003 -1.735 -1.292
H -1.251 1.623 3.361
H -0.271 -1.860 1.640
C -0.113 -1.544 0.606
C -2.677 1.564 -1.385
N 1.562 0.750 0.649
H -3.595 1.101 -1.025
H 0.343 0.334 2.310
H 1.101 0.878 -2.217
H 0.266 2.360 -1.760
H -0.672 -2.236 -0.024
H 2.222 -0.718 2.025
C 1.394 -1.664 0.299
H 2.142 1.500 1.003
O -1.907 -0.253 1.332
H 0.395 2.815 2.010
F 3.193 -3.183 0.628
C 0.262 0.784 1.302
H -2.549 2.526 -0.889
C -1.775 -1.110 -2.184